Computed acidities (isolated molecules, 298.15 K, ±0.5 kcal/mol):

**CSCNS(=O)(=O)CS**

| ion formed | atom | deprotonation enthalpy (kcal/mol) |
| --- | --- | --- |
| CSCNS(=O)(=O)C[S-] | S | 330.1 |
| CSC[N-]S(=O)(=O)CS | N | 336.1 |
| CSCNS(=O)(=O)[CH-]S | C | 352.0 |

**CSCS(=O)(=O)NCF**

| ion formed | atom | deprotonation enthalpy (kcal/mol) |
| --- | --- | --- |
| CSCS(=O)(=O)[N-]CF | N | 336.2 |
| CS[CH-]S(=O)(=O)NCF | C | 354.5 |

**CSCS(=O)(=O)NCN**

| ion formed | atom | deprotonation enthalpy (kcal/mol) |
| --- | --- | --- |
| CSCS(=O)(=O)[N-]CN | N | 340.6 |
| CS[CH-]S(=O)(=O)NCN | C | 355.0 |